Vibrations, computed (gas phase, harmonic)

CN(C)c1cc2ccc([N+](=O)[O-])cc2o1, C10H10N2O3:

Vibrational wavenumbers, cm⁻¹: 51, 57, 81, 130, 139, 186, 205, 236, 248, 282, 303, 372, 383, 400, 441, 524, 541, 579, 583, 656, 693, 698, 736, 747, 770, 833, 843, 852, 906, 925, 960, 975, 1012, 1081, 1088, 1130, 1140, 1166, 1179, 1211, 1243, 1266, 1286, 1339, 1376, 1405, 1415, 1450, 1468, 1479, 1498, 1506, 1509, 1511, 1524, 1580, 1644, 1652, 1665, 2996, 3002, 3101, 3112, 3145, 3170, 3203, 3237, 3245, 3278
Zero-point energy: 5.247 eV
Entropy at 298.15 K (vibrations below 60 cm^-1 counted as 60): 472.5 J/(mol K)
Rotational constants (GHz): 1.875, 0.293, 0.255

CS[C@H](O)C(=O)OCCl, C4H7ClO3S:

Vibrational wavenumbers, cm⁻¹: 40, 47, 80, 102, 169, 184, 211, 278, 325, 360, 405, 440, 523, 638, 726, 737, 764, 815, 909, 980, 997, 1030, 1050, 1115, 1200, 1280, 1293, 1302, 1361, 1378, 1444, 1479, 1489, 1491, 1794, 3050, 3105, 3127, 3144, 3152, 3212, 3751
Zero-point energy: 3.160 eV
Entropy at 298.15 K (vibrations below 60 cm^-1 counted as 60): 431.1 J/(mol K)
Rotational constants (GHz): 1.832, 0.757, 0.652

NC/C=C/C=C/C=C/c1ccco1, C11H13NO:

Vibrational wavenumbers, cm⁻¹: 30, 41, 53, 70, 128, 133, 164, 216, 241, 260, 285, 325, 382, 425, 452, 528, 573, 605, 671, 744, 767, 799, 810, 841, 862, 879, 894, 900, 932, 943, 964, 984, 1024, 1032, 1043, 1109, 1132, 1152, 1160, 1174, 1188, 1216, 1246, 1270, 1283, 1314, 1318, 1326, 1333, 1375, 1420, 1432, 1510, 1524, 1608, 1645, 1657, 1670, 1700, 2992, 3054, 3136, 3141, 3146, 3152, 3154, 3174, 3258, 3269, 3293, 3504, 3594
Zero-point energy: 5.866 eV
Entropy at 298.15 K (vibrations below 60 cm^-1 counted as 60): 481.8 J/(mol K)
Rotational constants (GHz): 4.997, 0.177, 0.173